Conformers of CC#CC(=S)CCN (calculated, isolated molecules, atoms numbered as in the SMILES, hydrogens last, from a machine-learned potential, ±0.4 kJ/mol)

conformer	shape	ΔE (kJ/mol)
1	C3-C4-C6-C7 72°; C4-C6-C7-N8 64°; C6-C7-N8-H16 56°	0.00
2	C3-C4-C6-C7 75°; C4-C6-C7-N8 -179°; C6-C7-N8-H16 -59°	3.29
3	C3-C4-C6-C7 -76°; C4-C6-C7-N8 180°; C6-C7-N8-H16 -60°	3.29
4	C3-C4-C6-C7 70°; C4-C6-C7-N8 -178°; C6-C7-N8-H16 -67°	4.05
5	C3-C4-C6-C7 -57°; C4-C6-C7-N8 -58°; C6-C7-N8-H16 -179°	4.82

17
CC#CC(=S)CCN conformer 1, 0.00 kJ/mol
C 1.2527 -1.9462 2.5620
C 1.1010 -1.2252 1.3059
C 1.0066 -0.6208 0.2609
C 0.8513 0.0806 -0.9669
S 2.0794 0.9435 -1.6112
C -0.5210 0.0365 -1.5729
C -1.5112 0.9072 -0.7733
N -1.2296 2.3307 -0.7490
H 2.1068 -1.5700 3.1212
H 1.4095 -3.0061 2.3683
H 0.3600 -1.8422 3.1754
H -0.8817 -0.9947 -1.5651
H -0.4663 0.3905 -2.6013
H -2.5018 0.7621 -1.2032
H -1.5532 0.5466 0.2549
H -1.1682 2.6953 -1.6909
H -0.3341 2.5124 -0.3147

17
CC#CC(=S)CCN conformer 2, 3.29 kJ/mol
C -3.0495 -1.6215 -0.6875
C -2.0120 -0.5995 -0.6950
C -1.1603 0.2604 -0.7312
C -0.1428 1.2544 -0.7311
S -0.0055 2.3315 -1.9498
C 0.8233 1.1977 0.4195
C 1.8209 0.0419 0.2349
N 2.7789 -0.1172 1.3162
H -3.4278 -1.7795 0.3204
H -2.6475 -2.5657 -1.0515
H -3.8780 -1.3322 -1.3304
H 1.3620 2.1420 0.4783
H 0.2695 1.0397 1.3478
H 1.2710 -0.8926 0.1222
H 2.3716 0.2026 -0.6922
H 3.3228 0.7268 1.4373
H 2.3033 -0.2890 2.1919

17
CC#CC(=S)CCN conformer 3, 3.29 kJ/mol
C 1.2502 -2.9018 1.5856
C 0.4207 -1.7355 1.3161
C -0.2781 -0.7644 1.1300
C -1.0902 0.3736 0.8681
S -1.8781 1.1500 2.0685
C -1.1111 0.8472 -0.5587
C 0.1842 1.6053 -0.8957
N 0.2657 2.0986 -2.2604
H 1.8754 -3.1446 0.7294
H 0.6228 -3.7633 1.8088
H 1.8917 -2.7200 2.4457
H -1.2016 -0.0131 -1.2256
H -1.9669 1.5049 -0.7020
H 0.2750 2.4535 -0.2168
H 1.0397 0.9552 -0.7123
H 0.2076 1.3349 -2.9206
H -0.5071 2.7195 -2.4600

17
CC#CC(=S)CCN conformer 4, 4.05 kJ/mol
C 1.3286 1.8412 2.6924
C 1.2549 1.1750 1.3994
C 1.2212 0.6385 0.3145
C 1.1488 -0.0205 -0.9443
S 2.0943 0.4346 -2.1944
C 0.1266 -1.1193 -1.0486
C -1.2923 -0.5562 -1.0473
N -2.2469 -1.6593 -1.0946
H 0.3392 1.9338 3.1356
H 1.7598 2.8346 2.5891
H 1.9529 1.2661 3.3745
H 0.2273 -1.7953 -0.1978
H 0.3055 -1.6752 -1.9678
H -1.3896 0.1517 -1.8781
H -1.4572 -0.0020 -0.1233
H -2.1804 -2.1387 -1.9831
H -3.1925 -1.3088 -1.0264